# Computed bond lengths and angles (gas phase, atoms numbered as in the SMILES, hydrogens last)

## COC(=O)[C@@H]1CCNC[C@H](CO)[C@H](Br)C1

bond: length (Å)
C1-O2: 1.432
O2-C3: 1.348
C3=O4: 1.204
C3-C5: 1.508
C5-C6: 1.523
C6-C7: 1.528
C7-N8: 1.463
N8-C9: 1.469
C9-C10: 1.534
C10-C11: 1.534
C11-O12: 1.414
C10-C13: 1.528
C13-Br14: 1.982
C13-C15: 1.519
C15-C5: 1.546

angle: value (degrees)
C1-O2-C3: 114.5
O2-C3-O4: 123.2
O2-C3-C5: 110.5
O4-C3-C5: 126.3
C3-C5-C6: 111.2
C3-C5-C15: 110.0
C6-C5-C15: 112.8
C5-C6-C7: 113.5
C6-C7-N8: 113.7
C7-N8-C9: 116.7
N8-C9-C10: 114.0
C9-C10-C11: 111.1
C9-C10-C13: 115.9
C11-C10-C13: 113.3

## COC(=O)[C@@H]1CCNC[C@@H]1[C@@H](C)c1ccccc1

bond: length (Å)
C1-O2: 1.430
O2-C3: 1.345
C3=O4: 1.207
C3-C5: 1.512
C5-C6: 1.538
C6-C7: 1.518
C7-N8: 1.457
N8-C9: 1.461
C9-C10: 1.528
C10-C11: 1.541
C11-C12: 1.530
C11-C13: 1.512
C13:C14: 1.394
C14:C15: 1.393
C15:C16: 1.389
C16:C17: 1.392
C17:C18: 1.389
C10-C5: 1.537
C18:C13: 1.397

angle: value (degrees)
C1-O2-C3: 114.6
O2-C3-O4: 122.5
O2-C3-C5: 110.3
O4-C3-C5: 127.1
C3-C5-C6: 109.4
C3-C5-C10: 114.0
C6-C5-C10: 110.4
C5-C6-C7: 111.3
C6-C7-N8: 108.6
C7-N8-C9: 111.5
N8-C9-C10: 110.0
C9-C10-C11: 111.8
C9-C10-C5: 111.2
C11-C10-C5: 113.4

## COC(=O)[C@@H]1CCNC[C@H]1[C@H](C)c1ccccc1

bond: length (Å)
C1-O2: 1.431
O2-C3: 1.346
C3=O4: 1.206
C3-C5: 1.514
C5-C6: 1.529
C6-C7: 1.522
C7-N8: 1.462
N8-C9: 1.458
C9-C10: 1.528
C10-C11: 1.541
C11-C12: 1.530
C11-C13: 1.511
C13:C14: 1.397
C14:C15: 1.389
C15:C16: 1.392
C16:C17: 1.389
C17:C18: 1.392
C10-C5: 1.542
C18:C13: 1.394

angle: value (degrees)
C1-O2-C3: 114.4
O2-C3-O4: 122.6
O2-C3-C5: 111.6
O4-C3-C5: 125.8
C3-C5-C6: 110.9
C3-C5-C10: 111.9
C6-C5-C10: 111.4
C5-C6-C7: 111.9
C6-C7-N8: 109.6
C7-N8-C9: 110.6
N8-C9-C10: 109.7
C9-C10-C11: 112.5
C9-C10-C5: 108.2
C11-C10-C5: 111.5

## COC(=O)[C@@H]1CCOC[C@H](N)O1

bond: length (Å)
C1-O2: 1.432
O2-C3: 1.337
C3=O4: 1.204
C3-C5: 1.521
C5-C6: 1.521
C6-C7: 1.522
C7-O8: 1.422
O8-C9: 1.410
C9-C10: 1.521
C10-N11: 1.423
C10-O12: 1.434
O12-C5: 1.414

angle: value (degrees)
C1-O2-C3: 114.2
O2-C3-O4: 123.9
O2-C3-C5: 111.5
O4-C3-C5: 124.5
C3-C5-C6: 111.5
C3-C5-O12: 108.9
C6-C5-O12: 112.5
C5-C6-C7: 110.9
C6-C7-O8: 112.7
C7-O8-C9: 113.7
O8-C9-C10: 113.5
C9-C10-N11: 109.0
C9-C10-O12: 111.0
N11-C10-O12: 110.6